Calculated isomers (isolated molecules, 298.15 K, ±0.3 kcal/mol)

C12H19N5O4

isomer: ΔH relative to the lowest isomer listed (kcal/mol)
COC(=O)[C@H]1CNCC[C@H](NC(=O)CCc2nnno2)C1: 2.7
COC(=O)[C@H]1CNCC[C@@H](NC(=O)CCc2nnno2)C1: 0.0

C13H16OS

CSCC(=O)/C=C\CCc1ccccc1: 1.2
CSCC(=O)/C=C/CCc1ccccc1: 0.0

C12H10N2O3S

C[S@](=O)[C@@H]1C(=O)NC(=O)[C@@H]1c1ccc(C#N)cc1: 3.5
C[S@](=O)[C@H]1C(=O)NC(=O)[C@H]1c1ccc(C#N)cc1: 1.5
C[S@](=O)[C@H]1C(=O)NC(=O)[C@@H]1c1ccc(C#N)cc1: 0.8
C[S@](=O)[C@@H]1C(=O)NC(=O)[C@H]1c1ccc(C#N)cc1: 0.0

C7H13NO

C/N=C(/CC1CC1)OC: 4.4
C/N=C(\CC1CC1)OC: 0.0

C10H18F3N3

C[C@]1(C(F)(F)F)CC[C@@H](N)[C@H]2CN[C@H](N)[C@H]21: 0.9
C[C@]1(C(F)(F)F)CC[C@H](N)[C@@H]2CN[C@H](N)[C@@H]21: 0.8
C[C@]1(C(F)(F)F)CC[C@H](N)[C@H]2CN[C@@H](N)[C@H]21: 0.1
C[C@]1(C(F)(F)F)CC[C@H](N)[C@H]2CN[C@H](N)[C@@H]21: 0.0

C13H18N2O5S2

COC(=O)NC(=O)N1C[C@H](C)CC[C@H]1S(=O)(=O)c1ccsc1: 1.1
COC(=O)NC(=O)N1C[C@H](C)CC[C@@H]1S(=O)(=O)c1ccsc1: 0.0

C9H13NO

N#CC[C@H]1C[C@@H]1/C=C/CCO: 1.4
N#CC[C@H]1C[C@@H]1/C=C\CCO: 0.4
N#CC[C@H]1C[C@H]1/C=C\CCO: 0.0
N#CC[C@H]1C[C@H]1/C=C/CCO: 0.0

C4H6N2O2

C=C/C=C\N[N+](=O)[O-]: 0.6
C=C/C=C/N[N+](=O)[O-]: 0.0